Conformers of C[Si](C)(C)c1ccc(CCO)c(C(=O)c2nncs2)c1S, calculated (isolated molecules, atoms numbered as in the SMILES, hydrogens last, machine-learned potential, ±0.004 eV)

conformer,shape,relative energy (eV)
1,C1-Si2-C5-C6 0°; C7-C8-C9-C10 80°; C8-C9-C10-O11 53°; C9-C10-O11-H37 36°; C8-C12-C13-O14 63°; hydrogen bond O11-H···O14 1.98 Å,0.000
2,C1-Si2-C5-C6 120°; C7-C8-C9-C10 89°; C8-C9-C10-O11 -177°; C9-C10-O11-H37 -171°; C8-C12-C13-O14 72°,0.046
3,C1-Si2-C5-C6 -2°; C7-C8-C9-C10 70°; C8-C9-C10-O11 180°; C9-C10-O11-H37 -174°; C8-C12-C13-O14 -99°,0.055
4,C1-Si2-C5-C6 -3°; C7-C8-C9-C10 75°; C8-C9-C10-O11 -70°; C9-C10-O11-H37 162°; C8-C12-C13-O14 -92°,0.058
5,C1-Si2-C5-C6 116°; C7-C8-C9-C10 93°; C8-C9-C10-O11 -178°; C9-C10-O11-H37 -180°; C8-C12-C13-O14 -69°,0.061